Conformers, calculated (isolated molecules, atoms numbered as in the SMILES, hydrogens last, machine-learned potential, ±0.4 kJ/mol)

OB(O)[C@H]1CSC[C@H](F)C1

conformer: shape, energy above the lowest (kJ/mol)
1: H11-O1-B2-O3 -2°; O1-B2-O3-H12 176°; O1-B2-C4-C5 151°; B2 on C4 axial; F9 on C8 equatorial, 0.0
2: H11-O1-B2-O3 176°; O1-B2-O3-H12 178°; O1-B2-C4-C5 -31°; B2 on C4 axial; F9 on C8 equatorial, 12.5
3: H11-O1-B2-O3 0°; O1-B2-O3-H12 180°; O1-B2-C4-C5 -54°; B2 on C4 equatorial; F9 on C8 axial, 16.1
4: H11-O1-B2-O3 2°; O1-B2-O3-H12 -2°; O1-B2-C4-C5 -152°; B2 on C4 equatorial; F9 on C8 axial, 25.5
5: H11-O1-B2-O3 0°; O1-B2-O3-H12 0°; O1-B2-C4-C5 62°, 39.3

OB(O)[C@H]1CSC[C@@H](F)C1

1: H11-O1-B2-O3 169°; O1-B2-O3-H12 -5°; O1-B2-C4-C5 -21°; B2 on C4 axial; F9 on C8 axial, 0.0
2: H11-O1-B2-O3 -169°; O1-B2-O3-H12 4°; O1-B2-C4-C5 -118°; B2 on C4 axial; F9 on C8 axial, 2.1
3: H11-O1-B2-O3 -1°; O1-B2-O3-H12 1°; O1-B2-C4-C5 21°; B2 on C4 equatorial; F9 on C8 equatorial, 13.4
4: H11-O1-B2-O3 4°; O1-B2-O3-H12 -4°; O1-B2-C4-C5 17°; B2 on C4 axial; F9 on C8 axial, 22.2

CC(=O)OCNS(=O)(=O)c1cccc(Br)c1

1: C1-C2-O4-C5 176°; C2-O4-C5-N6 -64°; O4-C5-N6-S7 -70°; C5-N6-S7-O8 -43°; N6-S7-C10-C11 -105°, 0.0
2: C1-C2-O4-C5 -177°; C2-O4-C5-N6 66°; O4-C5-N6-S7 66°; C5-N6-S7-O8 -102°; N6-S7-C10-C11 102°; hydrogen bond N6-H···O3 2.29 Å, 12.1
3: C1-C2-O4-C5 176°; C2-O4-C5-N6 -66°; O4-C5-N6-S7 -64°; C5-N6-S7-O8 100°; N6-S7-C10-C11 79°; hydrogen bond N6-H···O3 2.29 Å, 12.4
4: C1-C2-O4-C5 -176°; C2-O4-C5-N6 162°; O4-C5-N6-S7 -82°; C5-N6-S7-O8 -47°; N6-S7-C10-C11 86°, 13.2

C/C(=N/[C@H]1CCN[C@H]1S(C)(=O)=O)SCOc1nnon1

1: C2-N3-C4-C5 159°; N7-C8-S9-C10 62°; C1-C2-S13-C14 -18°; C2-S13-C14-O15 -65°; S13-C14-O15-C16 -68°, 0.0
2: C2-N3-C4-C5 163°; N7-C8-S9-C10 -55°; C1-C2-S13-C14 -76°; C2-S13-C14-O15 -100°; S13-C14-O15-C16 -70°, 17.0
3: C2-N3-C4-C5 95°; N7-C8-S9-C10 44°; C1-C2-S13-C14 -10°; C2-S13-C14-O15 -74°; S13-C14-O15-C16 -179°, 23.3
4: C2-N3-C4-C5 142°; N7-C8-S9-C10 -165°; C1-C2-S13-C14 -20°; C2-S13-C14-O15 -63°; S13-C14-O15-C16 -70°, 26.4

C/C(=N/[C@H]1CCN[C@@H]1S(C)(=O)=O)SCOc1nnon1

1: C2-N3-C4-C5 130°; N7-C8-S9-C10 -62°; C1-C2-S13-C14 -25°; C2-S13-C14-O15 -63°; S13-C14-O15-C16 -67°, 0.0
2: C2-N3-C4-C5 91°; N7-C8-S9-C10 59°; C1-C2-S13-C14 -1°; C2-S13-C14-O15 76°; S13-C14-O15-C16 72°, 0.2
3: C2-N3-C4-C5 126°; N7-C8-S9-C10 67°; C1-C2-S13-C14 -63°; C2-S13-C14-O15 82°; S13-C14-O15-C16 72°, 1.1
4: C2-N3-C4-C5 128°; N7-C8-S9-C10 58°; C1-C2-S13-C14 -116°; C2-S13-C14-O15 84°; S13-C14-O15-C16 -80°, 3.0
5: C2-N3-C4-C5 127°; N7-C8-S9-C10 54°; C1-C2-S13-C14 -103°; C2-S13-C14-O15 63°; S13-C14-O15-C16 179°, 7.8

C/C(=N\[C@H]1CCN[C@@H]1S(C)(=O)=O)SCOc1nnon1

1: C2-N3-C4-C5 125°; N7-C8-S9-C10 61°; C1-C2-S13-C14 167°; C2-S13-C14-O15 79°; S13-C14-O15-C16 -113°, 0.0
2: C2-N3-C4-C5 136°; N7-C8-S9-C10 72°; C1-C2-S13-C14 168°; C2-S13-C14-O15 -117°; S13-C14-O15-C16 76°, 7.9
3: C2-N3-C4-C5 101°; N7-C8-S9-C10 163°; C1-C2-S13-C14 171°; C2-S13-C14-O15 -71°; S13-C14-O15-C16 -65°, 16.2
4: C2-N3-C4-C5 123°; N7-C8-S9-C10 72°; C1-C2-S13-C14 -166°; C2-S13-C14-O15 115°; S13-C14-O15-C16 -73°, 17.4
5: C2-N3-C4-C5 97°; N7-C8-S9-C10 169°; C1-C2-S13-C14 -177°; C2-S13-C14-O15 172°; S13-C14-O15-C16 -83°, 29.4